## Reaction energies, computed (gas phase, 298.15 K, ±4 kJ/mol)

{"reaction": "CC(=O)COc1cccc(C(=O)O)c1 + O[N+](=O)[O-] → CC(=O)COc1cc(C(=O)O)ccc1[N+](=O)[O-] + O", "reaction_enthalpy_kj_per_mol": -100.6}
{"reaction": "CC(=O)COc1cccc(C(=O)O)c1 + NO → CC(COc1cccc(C(=O)O)c1)=NO + O", "reaction_enthalpy_kj_per_mol": -48.3}
{"reaction": "CC(=O)COc1cccc(C(F)(F)F)c1 + O[N+](=O)[O-] → CC(=O)COc1cc([N+](=O)[O-])cc(C(F)(F)F)c1 + O", "reaction_enthalpy_kj_per_mol": -116.6}
{"reaction": "CC(=O)COc1cccc(C(F)(F)F)c1 + ClCl → O=C(CCl)COc1cccc(C(F)(F)F)c1 + Cl", "reaction_enthalpy_kj_per_mol": -99.0}
{"reaction": "CC(=O)COc1cccc(C2CC2)c1 + ClCl → O=C(CCl)COc1cccc(C2CC2)c1 + Cl", "reaction_enthalpy_kj_per_mol": -100.7}
{"reaction": "CC(=O)COc1cccc(C2CC2)c1 + C → CC + O=CCOc1cccc(C2CC2)c1", "reaction_enthalpy_kj_per_mol": 46.6}
{"reaction": "CC(=O)COc1cccc(CN)c1 + C#N → CC(O)(C#N)COc1cccc(CN)c1", "reaction_enthalpy_kj_per_mol": -50.6}
{"reaction": "CC(=O)COc1cccc(CN)c1 + ClCl → CC(=O)COc1cc(CN)ccc1Cl + Cl", "reaction_enthalpy_kj_per_mol": -117.4}
{"reaction": "CC(=O)COc1cccc(Cc2ccccc2)c1 + O → CC(O)(O)COc1cccc(Cc2ccccc2)c1", "reaction_enthalpy_kj_per_mol": -25.3}
{"reaction": "CC(=O)COc1cccc(Cc2ccccc2)c1 + O[N+](=O)[O-] → CC(=O)COc1cccc(Cc2ccc([N+](=O)[O-])cc2)c1 + O", "reaction_enthalpy_kj_per_mol": -129.7}
{"reaction": "CC(=O)COc1cccc(F)c1 + O[N+](=O)[O-] → CC(=O)COc1ccc([N+](=O)[O-])c(F)c1 + O", "reaction_enthalpy_kj_per_mol": -97.8}
{"reaction": "CC(=O)COc1cccc(F)c1 + CN → CN=C(C)COc1cccc(F)c1 + O", "reaction_enthalpy_kj_per_mol": -6.9}